**Bond lengths and angles of CC[C@@]1(SC)C[C@@H](Cl)C[C@H]2C[C@@H](CN)CNC[C@]21/C=N\O, computed (isolated molecules, atoms numbered as in the SMILES, hydrogens last)**

bond: length (Å)
C1-C2: 1.521
C2-C3: 1.540
C3-S4: 1.853
S4-C5: 1.800
C3-C6: 1.542
C6-C7: 1.513
C7-Cl8: 1.797
C7-C9: 1.512
C9-C10: 1.531
C10-C11: 1.541
C11-C12: 1.536
C12-C13: 1.535
C13-N14: 1.459
C12-C15: 1.527
C15-N16: 1.450
N16-C17: 1.446
C17-C18: 1.554
C18-C19: 1.520
C19=N20: 1.276
N20-O21: 1.409
C18-C3: 1.592
C18-C10: 1.564
C1-H22: 1.090
C1-H23: 1.086
C1-H24: 1.090
C2-H25: 1.091
C2-H26: 1.092
C5-H27: 1.087
C5-H28: 1.088
C5-H29: 1.088
C6-H30: 1.092
C6-H31: 1.090
C7-H32: 1.088
C9-H33: 1.089
C9-H34: 1.091
C10-H35: 1.096
C11-H36: 1.094
C11-H37: 1.092
C12-H38: 1.096
C13-H39: 1.092
C13-H40: 1.092
N14-H41: 1.011
N14-H42: 1.011
C15-H43: 1.091
C15-H44: 1.095
N16-H45: 1.010
C17-H46: 1.085
C17-H47: 1.090
C19-H48: 1.085
O21-H49: 0.960

angle: value (degrees)
C1-C2-C3: 118.1
C2-C3-S4: 109.6
C2-C3-C6: 105.6
C2-C3-C18: 115.0
S4-C3-C6: 109.1
S4-C3-C18: 107.2
C6-C3-C18: 110.2
C3-S4-C5: 103.0
C3-C6-C7: 114.4
C6-C7-Cl8: 109.0
C6-C7-C9: 111.6
Cl8-C7-C9: 110.3
C7-C9-C10: 108.7
C9-C10-C11: 112.9